**Bonds broken and formed, calculated (isolated molecules, 298.15 K, bond dissociation enthalpies in kcal/mol, from a machine-learned potential, ±0.5 kcal/mol)**

O=NOc1ccccn1 + F → Fc1ccccn1 + O=NO: ΔH 2.7 kcal/mol
  broken: C-O in O=NOc1ccccn1 71.7, F-H in F 136.3
  formed: C-F in Fc1ccccn1 126.4, O-H in O=NO 78.9